**Reaction enthalpies from bond strengths (calculated, gas phase, 298.15 K, bond dissociation enthalpies in kcal/mol, ±0.5 kcal/mol)**

C=CCCN=C(CS)OC + hydrogen chloride (Cl) → C=CCCN=C(CS)OCCl + hydrogen ([H][H]): ΔH 14.6 kcal/mol
  broken: C-H in C=CCCN=C(CS)OC 99.4, Cl-H in hydrogen chloride (Cl) 103.0
  formed: C-Cl in C=CCCN=C(CS)OCCl 83.7, H-H in hydrogen ([H][H]) 104.1

CC#CCN=C(C)OC + hydrogen ([H][H]) → methane (C) + C#CCN=C(C)OC: ΔH -8.4 kcal/mol
  broken: C-C in CC#CCN=C(C)OC 125.1, H-H in hydrogen ([H][H]) 104.1
  formed: C-H in methane (C) 104.7, C-H in C#CCN=C(C)OC 132.9